Calculated acidities (gas phase, 298.15 K, ±0.02 eV):

C=C(C)CC(O)OC

{"ion_formed": "C=C(C)CC([O-])OC", "atom": "O", "deprotonation_enthalpy_ev": 15.689}

C=CC(O)(CN)OC

{"ion_formed": "C=CC([O-])(CN)OC", "atom": "O", "deprotonation_enthalpy_ev": 15.565}

C=CCC(O)(OC)OC

{"ion_formed": "C=CCC([O-])(OC)OC", "atom": "O", "deprotonation_enthalpy_ev": 15.327}

CC#CCC(N)(O)OC

{"ion_formed": "CC#CCC(N)([O-])OC", "atom": "O", "deprotonation_enthalpy_ev": 15.519}
{"ion_formed": "CC#CCC([NH-])(O)OC", "atom": "N", "deprotonation_enthalpy_ev": 16.282}

CC#CCC(O)(O)OC

{"ion_formed": "CC#CCC([O-])(O)OC", "atom": "O", "deprotonation_enthalpy_ev": 15.315}

CC#CCC(O)OC

{"ion_formed": "CC#CCC([O-])OC", "atom": "O", "deprotonation_enthalpy_ev": 15.737}

CCC(C)(O)OC

{"ion_formed": "CCC(C)([O-])OC", "atom": "O", "deprotonation_enthalpy_ev": 15.796}

CCCC(O)(CN)OC

{"ion_formed": "CCCC([O-])(CN)OC", "atom": "O", "deprotonation_enthalpy_ev": 15.632}

CCCC(O)(S)OC

{"ion_formed": "CCCC(O)([S-])OC", "atom": "S", "deprotonation_enthalpy_ev": 14.738}

COC(=O)C(C)(O)OC

{"ion_formed": "COC(=O)C(C)([O-])OC", "atom": "O", "deprotonation_enthalpy_ev": 15.546}

COC(C)(C)O

{"ion_formed": "COC(C)(C)[O-]", "atom": "O", "deprotonation_enthalpy_ev": 15.867}